Heats of reaction (computed, isolated molecules, 298.15 K, from a machine-learned potential, ±3 kJ/mol)

reaction                                                                                               heat of reaction (kJ/mol)
Cc1ccn[nH]1 + chlorine, ClCl → ClCc1ccn[nH]1 + hydrogen chloride, Cl                                   -109
Cc1ccn[nH]1 + nitric acid, O[N+](=O)[O-] → Cc1[nH]ncc1[N+](=O)[O-] + water, O                          -124
ClCc1cc[nH]n1 + nitric acid, O[N+](=O)[O-] → O=[N+]([O-])c1c[nH]nc1CCl + water, O                      -112
ClCc1cc[nH]n1 + chlorine, ClCl → ClC(Cl)c1cc[nH]n1 + hydrogen chloride, Cl                             -108
ClCc1ccn[nH]1 + nitric acid, O[N+](=O)[O-] → O=[N+]([O-])c1cn[nH]c1CCl + water, O                      -122
ClCc1ccn[nH]1 + nitric acid, O[N+](=O)[O-] → O=[N+]([O-])c1cc(CCl)[nH]n1 + water, O                    -109
Clc1cc(Oc2ccccc2)n[nH]1 + nitric acid, O[N+](=O)[O-] → O=[N+]([O-])c1c(Oc2ccccc2)n[nH]c1Cl + water, O  -94
Clc1cc(Oc2ccccc2)n[nH]1 + chlorine, ClCl → Clc1cc(Oc2ccccc2Cl)n[nH]1 + hydrogen chloride, Cl           -119
Clc1cc[nH]n1 + nitric acid, O[N+](=O)[O-] → O=[N+]([O-])c1cc(Cl)n[nH]1 + water, O                      -104
Clc1cc[nH]n1 + nitric acid, O[N+](=O)[O-] → O=[N+]([O-])c1c[nH]nc1Cl + water, O                        -99
Clc1ccc(-c2ccn[nH]2)cc1 + nitric acid, O[N+](=O)[O-] → O=[N+]([O-])c1cc(Cl)ccc1-c1ccn[nH]1 + water, O  -103
Clc1ccc(-c2ccn[nH]2)cc1 + chlorine, ClCl → Clc1ccc(-c2ccn[nH]2)c(Cl)c1 + hydrogen chloride, Cl         -115